# Electron affinities of radicals (calculated, gas phase, 298.15 K, ±2 kJ/mol)

radical: anion; electron affinity (kJ/mol)
- CCOc1ncc([S])o1: CCOc1ncc([S-])o1; 215.0
- CCOc1ncc2c(n1)N=N[N]2: CCOc1ncc2[n-]nnc2n1; 383.9